## Computed conformers of C=CC/C=C/C=N\[N+](=O)[O-] (isolated molecules, atoms numbered as in the SMILES, hydrogens last, ±0.4 kJ/mol)

{"conformer": "1", "shape": "C1-C2-C3-C4 -115°; C2-C3-C4-C5 8°; C4-C5-C6-N7 179°; C6-N7-N8-O9 93°", "energy_above_the_lowest_kj_per_mol": 0.00}
{"conformer": "2", "shape": "C1-C2-C3-C4 -113°; C2-C3-C4-C5 -117°; C4-C5-C6-N7 180°; C6-N7-N8-O9 -90°", "energy_above_the_lowest_kj_per_mol": 0.55}
{"conformer": "3", "shape": "C1-C2-C3-C4 -11°; C2-C3-C4-C5 118°; C4-C5-C6-N7 180°; C6-N7-N8-O9 91°", "energy_above_the_lowest_kj_per_mol": 1.47}
{"conformer": "4", "shape": "C1-C2-C3-C4 118°; C2-C3-C4-C5 -118°; C4-C5-C6-N7 -179°; C6-N7-N8-O9 -91°", "energy_above_the_lowest_kj_per_mol": 2.24}
{"conformer": "5", "shape": "C1-C2-C3-C4 -12°; C2-C3-C4-C5 118°; C4-C5-C6-N7 40°; C6-N7-N8-O9 83°", "energy_above_the_lowest_kj_per_mol": 14.55}